Calculated positions (Å), displacements from the relaxed shape (Å), forces (kcal/mol/Å, ±0.2) and work on the way back, half of force times distance (kcal/mol), distorted molecules. Atoms in the order of the SMILES, hydrogens last

O=COCCC(F)(F)F

{"atoms": ["O", "C", "O", "C", "C", "C", "F", "F", "F", "H", "H", "H", "H", "H"],
 "positions": [[0.2, 0.81, 2.528], [1.131, -0.236, 2.193], [1.471, -0.607, 0.952], [0.842, 0.136, -0.104], [-0.563, -0.385, -0.342], [-1.211, 0.285, -1.521], [-2.442, -0.187, -1.731], [-1.314, 1.608, -1.347], [-0.513, 0.091, -2.65], [1.671, -0.851, 2.916], [1.472, -0.024, -0.973], [0.827, 1.192, 0.155], [-1.189, -0.203, 0.528], [-0.538, -1.455, -0.545]],
 "displacements": [[-0.156, 0.174, 0.056], [0.0, 0.0, 0.0], [0.0, 0.0, 0.0], [0.0, 0.0, 0.0], [0.0, 0.0, 0.0], [0.0, 0.0, 0.0], [0.0, 0.0, 0.0], [0.0, 0.0, 0.0], [0.0, 0.0, 0.0], [0.0, 0.0, 0.0], [0.0, 0.0, 0.0], [0.0, 0.0, 0.0], [0.0, 0.0, 0.0], [0.0, 0.0, 0.0]],
 "forces": [[135.0, -152.2, -51.7], [-111.0, 125.0, 20.8], [-14.4, 15.8, 31.0], [-3.0, 4.9, -6.5], [-0.4, -1.8, 0.9], [-0.8, 1.2, -0.3], [0.9, -0.1, 0.3], [0.5, -0.6, -0.2], [0.2, -0.1, 0.1], [-8.2, 9.3, 3.3], [0.5, -0.8, 0.3], [0.2, -1.2, 1.7], [0.6, 0.6, 0.6], [-0.1, 0.0, -0.2]],
 "work": [[25.2], [0.0], [0.0], [0.0], [0.0], [0.0], [0.0], [0.0], [0.0], [0.0], [0.0], [0.0], [0.0], [0.0]]}

Sum of the work: 25.2 kcal/mol. Energy above the relaxed shape: 33.2 kcal/mol

CC(=O)C[C@H]1CC[C@@H](CN)C1

{"atoms": ["C", "C", "O", "C", "C", "C", "C", "C", "C", "N", "C", "H", "H", "H", "H", "H", "H", "H", "H", "H", "H", "H", "H", "H", "H", "H", "H", "H"],
 "positions": [[1.458, 1.2, 3.709], [0.411, 0.804, 2.663], [-0.542, 0.144, 2.932], [0.58, 1.405, 1.281], [-0.334, 0.841, 0.244], [-0.24, 1.544, -1.119], [-0.77, 0.528, -2.154], [-0.836, -0.811, -1.409], [-0.39, -1.987, -2.301], [-0.419, -3.306, -1.673], [-0.038, -0.618, -0.11], [1.748, 2.223, 3.621], [2.339, 0.608, 3.457], [1.12, 0.914, 4.695], [1.651, 1.309, 0.988], [0.437, 2.548, 1.39], [-1.361, 0.887, 0.616], [0.833, 1.731, -1.341], [-0.725, 2.518, -1.108], [-1.808, 0.81, -2.48], [-0.169, 0.46, -3.009], [-1.927, -1.057, -1.136], [0.667, -1.828, -2.562], [-0.975, -2.012, -3.175], [-1.324, -3.532, -1.392], [0.117, -3.326, -0.816], [-0.304, -1.296, 0.672], [1.005, -0.762, -0.385]],
 "displacements": [[-0.003, 0.029, 0.025], [0.012, -0.026, -0.006], [0.006, 0.017, -0.017], [-0.004, -0.012, -0.005], [0.006, 0.001, 0.011], [-0.006, 0.002, 0.005], [0.038, -0.008, -0.012], [0.034, 0.017, 0.005], [-0.013, -0.006, -0.024], [0.003, 0.0, -0.004], [0.023, -0.003, 0.022], [0.041, -0.009, -0.024], [-0.03, -0.011, 0.014], [-0.006, 0.018, 0.016], [0.02, 0.019, -0.002], [0.001, 0.05, 0.007], [0.007, -0.019, 0.018], [0.015, -0.005, 0.0], [0.023, 0.015, 0.032], [-0.012, -0.026, 0.007], [0.003, -0.01, 0.016], [-0.02, -0.024, -0.007], [0.01, -0.048, 0.008], [-0.018, 0.006, 0.027], [0.05, 0.006, 0.023], [0.007, -0.014, -0.008], [0.018, 0.01, 0.004], [-0.003, -0.032, -0.034]],
 "forces": [[-5.5, -30.8, -19.0], [23.4, 42.6, 0.5], [-27.7, -28.1, 11.9], [22.9, 39.5, 7.5], [0.6, -7.9, -11.2], [21.8, -0.8, -1.3], [-53.1, 15.1, 32.4], [-36.9, -29.0, 1.5], [33.0, 4.5, 45.9], [30.2, 5.4, -9.0], [-9.4, 9.6, -25.2], [0.3, 17.1, 1.5], [4.3, -0.5, 3.3], [-1.5, 3.7, 3.5], [-12.7, -0.3, 0.9], [2.5, -36.4, -0.8], [-0.2, 0.4, -0.7], [-11.2, -0.7, 4.8], [-3.7, -0.8, -3.8], [22.5, -4.5, 2.7], [21.8, 0.0, -28.5], [30.9, 12.1, -5.1], [-6.1, 3.9, -6.3], [-15.0, -1.1, -27.1], [-42.8, -10.3, 8.3], [5.1, 4.3, -2.8], [-3.2, -10.4, 10.3], [9.9, 3.6, 5.8]],
 "work": [[0.7], [0.4], [0.4], [0.3], [0.1], [0.1], [1.3], [0.9], [0.8], [-0.1], [0.4], [0.1], [0.0], [-0.1], [0.1], [0.9], [0.0], [0.1], [0.1], [0.1], [0.2], [0.4], [0.1], [0.2], [1.0], [0.0], [0.1], [0.2]]}

Sum of the work: 8.8 kcal/mol. Energy above the relaxed shape: 8.8 kcal/mol

C/C=C\C(=O)CCCl

{"atoms": ["C", "C", "C", "C", "O", "C", "C", "Cl", "H", "H", "H", "H", "H", "H", "H", "H", "H"],
 "positions": [[0.489, 2.605, -1.094], [1.175, 1.178, -1.442], [0.877, 0.018, -0.763], [-0.074, -0.135, 0.329], [-0.517, 0.702, 0.938], [-0.397, -1.686, 0.606], [-1.314, -1.82, 1.584], [-1.704, -3.584, 1.95], [-0.338, 2.489, -0.54], [0.364, 3.087, -2.05], [1.239, 3.275, -0.568], [2.007, 1.289, -2.127], [1.468, -0.738, -1.165], [0.637, -2.076, 0.77], [-0.701, -2.03, -0.334], [-0.971, -1.34, 2.673], [-2.218, -1.289, 1.377]],
 "displacements": [[-0.04, 0.015, 0.023], [-0.003, -0.099, -0.045], [-0.065, -0.077, 0.044], [-0.038, 0.023, 0.055], [0.064, -0.017, 0.019], [-0.068, -0.066, 0.061], [0.007, -0.029, -0.086], [-0.05, -0.058, 0.009], [0.03, 0.003, -0.022], [0.063, -0.009, 0.004], [0.015, 0.044, 0.003], [0.078, 0.009, 0.053], [-0.021, 0.035, -0.011], [0.027, 0.053, -0.007], [0.001, 0.049, 0.039], [-0.029, 0.047, 0.071], [0.051, 0.025, -0.066]],
 "forces": [[118.9, -25.0, -48.7], [-39.6, 45.7, 63.7], [28.4, 71.9, -54.1], [59.1, -175.5, -87.3], [-80.2, 148.0, 106.7], [135.9, 60.2, -82.0], [-64.6, -4.1, 181.0], [0.5, 19.7, -4.9], [-67.5, -5.4, 40.3], [-13.3, 5.0, -6.0], [-17.8, -23.4, -7.6], [-4.7, -13.8, -4.5], [11.0, -46.1, 1.4], [-20.5, -4.2, 4.3], [-12.2, -19.4, -33.1], [-15.8, -31.1, -65.4], [-17.5, -2.8, -3.9]],
 "work": [[3.1], [3.6], [4.9], [5.5], [2.8], [9.1], [7.9], [0.6], [1.5], [0.5], [0.7], [0.4], [0.9], [0.4], [1.1], [2.8], [0.4]]}

Sum of the work: 46.2 kcal/mol. Energy above the relaxed shape: 45.6 kcal/mol

CC(C)[C@H](c1ccccc1)[S@](C)=O

{"atoms": ["C", "C", "C", "C", "C", "C", "C", "C", "C", "C", "S", "C", "O", "H", "H", "H", "H", "H", "H", "H", "H", "H", "H", "H", "H", "H", "H", "H", "H"],
 "positions": [[0.774, 0.994, 2.2], [-0.666, 0.645, 1.656], [-1.659, 0.217, 2.733], [-0.504, -0.425, 0.564], [0.492, -0.065, -0.496], [0.358, 1.109, -1.242], [1.283, 1.417, -2.234], [2.353, 0.565, -2.49], [2.493, -0.605, -1.753], [1.564, -0.917, -0.765], [-2.172, -0.762, -0.145], [-1.669, -1.845, -1.484], [-2.648, 0.498, -0.772], [0.578, 1.712, 3.06], [1.407, 1.31, 1.554], [1.101, 0.056, 2.758], [-1.046, 1.548, 1.172], [-1.339, -0.718, 3.198], [-1.711, 0.977, 3.512], [-2.664, 0.074, 2.34], [-0.221, -1.374, 1.033], [-0.483, 1.763, -1.061], [1.166, 2.324, -2.809], [3.072, 0.812, -3.258], [3.32, -1.272, -1.943], [1.675, -1.828, -0.191], [-1.023, -1.301, -2.17], [-2.586, -2.148, -1.982], [-1.161, -2.716, -1.073]],
 "displacements": [[0.086, 0.043, -0.088], [0.0, 0.0, 0.0], [0.0, 0.0, 0.0], [0.0, 0.0, 0.0], [0.0, 0.0, 0.0], [0.0, 0.0, 0.0], [0.0, 0.0, 0.0], [0.0, 0.0, 0.0], [0.0, 0.0, 0.0], [0.0, 0.0, 0.0], [0.0, 0.0, 0.0], [0.0, 0.0, 0.0], [0.0, 0.0, 0.0], [0.0, 0.0, 0.0], [0.0, 0.0, 0.0], [0.0, 0.0, 0.0], [0.0, 0.0, 0.0], [0.0, 0.0, 0.0], [0.0, 0.0, 0.0], [0.0, 0.0, 0.0], [0.0, 0.0, 0.0], [0.0, 0.0, 0.0], [0.0, 0.0, 0.0], [0.0, 0.0, 0.0], [0.0, 0.0, 0.0], [0.0, 0.0, 0.0], [0.0, 0.0, 0.0], [0.0, 0.0, 0.0], [0.0, 0.0, 0.0]],
 "forces": [[-139.2, -70.9, 157.5], [23.2, 9.1, -12.4], [10.6, 2.7, 3.2], [-2.7, -0.2, 0.1], [0.6, -0.7, -0.9], [-0.3, 0.8, -0.4], [0.0, -0.7, 0.8], [-0.3, 0.2, -0.1], [-0.7, -0.1, 0.8], [-0.2, 0.8, -0.3], [0.1, -0.8, -0.9], [-0.9, 0.0, -0.2], [-0.1, 0.2, 0.1], [13.7, -10.3, -27.6], [93.2, 46.9, -96.8], [3.1, 24.0, -21.1], [-2.5, -0.6, -1.1], [-0.1, -0.6, 0.6], [-0.2, -0.1, 0.5], [1.3, 0.8, -1.4], [-0.1, 0.2, 0.0], [0.4, -0.3, 0.0], [-0.1, 0.3, -0.2], [0.3, 0.1, -0.3], [0.4, -0.3, -0.1], [0.1, -0.3, 0.1], [0.0, 0.1, -0.1], [0.2, -0.1, 0.0], [0.4, -0.2, 0.1]],
 "work": [[14.4], [0.0], [0.0], [0.0], [0.0], [0.0], [0.0], [0.0], [0.0], [0.0], [0.0], [0.0], [0.0], [0.0], [0.0], [0.0], [0.0], [0.0], [0.0], [0.0], [0.0], [0.0], [0.0], [0.0], [0.0], [0.0], [0.0], [0.0], [0.0]]}

Sum of the work: 14.4 kcal/mol. Energy above the relaxed shape: 13.1 kcal/mol

C=C(F)/C=C/Cl

{"atoms": ["C", "C", "F", "C", "C", "Cl", "H", "H", "H", "H"],
 "positions": [[-1.444, 1.187, 0.409], [-0.28, 0.709, -0.02], [0.606, 1.544, -0.595], [0.168, -0.668, 0.065], [1.285, -1.128, -0.351], [1.879, -2.695, -0.296], [-2.155, 0.519, 0.869], [-1.687, 2.232, 0.303], [-0.508, -1.374, 0.522], [2.064, -0.393, -0.862]],
 "displacements": [[0.0, 0.0, 0.0], [0.0, 0.0, 0.0], [0.0, 0.0, 0.0], [0.0, 0.0, 0.0], [-0.071, -0.067, 0.046], [0.0, 0.0, 0.0], [0.0, 0.0, 0.0], [0.0, 0.0, 0.0], [0.0, 0.0, 0.0], [0.0, 0.0, 0.0]],
 "forces": [[-0.4, -1.0, 0.4], [3.3, 1.8, -1.6], [-0.2, -0.3, 0.1], [-75.8, 5.9, 33.2], [121.7, 51.7, -66.6], [-1.0, -23.6, 5.4], [0.5, 0.1, -0.2], [0.4, -0.2, -0.2], [-7.7, 2.9, 2.9], [-40.9, -37.3, 26.6]],
 "work": [[0.0], [0.0], [0.0], [0.0], [7.6], [0.0], [0.0], [0.0], [0.0], [0.0]]}

Sum of the work: 7.6 kcal/mol. Energy above the relaxed shape: 8.0 kcal/mol

CC(=O)O/C(CCC#N)=N\O

{"atoms": ["C", "C", "O", "O", "C", "C", "C", "C", "N", "N", "O", "H", "H", "H", "H", "H", "H", "H", "H"],
 "positions": [[-1.165, -1.556, -1.729], [-0.208, -1.053, -0.874], [0.615, -1.622, -0.106], [-0.342, 0.24, -0.928], [0.726, 0.948, -0.304], [0.332, 1.483, 1.045], [-0.162, 0.379, 2.025], [-1.537, -0.096, 1.751], [-2.356, -0.556, 1.504], [1.933, 1.056, -0.568], [2.115, 0.313, -1.864], [-1.257, -1.177, -2.765], [-1.164, -2.671, -1.731], [-2.211, -1.437, -1.285], [1.214, 2.144, 1.565], [-0.486, 2.25, 0.942], [0.023, 0.977, 3.023], [0.623, -0.353, 2.167], [3.138, 0.471, -2.02]],
 "displacements": [[0.104, 0.064, 0.016], [-0.026, 0.015, 0.014], [0.023, 0.055, 0.102], [-0.143, -0.067, -0.002], [-0.054, 0.01, -0.11], [-0.034, -0.046, -0.063], [-0.057, -0.093, -0.095], [-0.139, 0.018, -0.016], [0.066, 0.006, 0.033], [-0.044, -0.013, 0.036], [-0.054, -0.135, -0.029], [-0.032, -0.001, -0.029], [0.008, 0.027, 0.067], [0.013, -0.08, 0.005], [-0.01, 0.089, 0.047], [-0.052, -0.001, 0.004], [0.23, 0.044, -0.079], [-0.004, -0.022, -0.029], [0.036, -0.133, -0.024]],
 "forces": [[-119.3, -104.5, -51.8], [104.8, -41.9, 89.8], [-60.4, 32.6, -58.2], [55.4, 92.6, 8.3], [-58.8, 4.2, 68.7], [7.9, 52.1, 21.0], [26.5, 68.2, 47.3], [815.1, 419.8, 242.8], [-785.2, -425.9, -233.3], [28.1, -33.4, -83.6], [81.3, 32.8, 18.6], [13.5, 0.7, 18.8], [12.1, 16.7, -8.4], [30.5, 11.7, -6.6], [-42.9, -46.6, -34.7], [12.9, -18.3, -2.1], [-35.2, -29.7, -32.8], [-12.7, -18.9, -14.7], [-73.5, -12.1, 10.9]],
 "work": [[10.0], [1.0], [2.8], [7.1], [2.2], [2.0], [6.2], [54.8], [31.0], [1.9], [4.7], [0.5], [0.0], [0.3], [2.7], [0.3], [3.4], [-0.4], [0.6]]}

Sum of the work: 131.0 kcal/mol. Energy above the relaxed shape: 117.5 kcal/mol